# Geometry and vibrations (calculated, isolated molecules, Å, at the energy minimum)

## CC[C@@H](Sc1cc(S(N)(=O)=O)sn1)n1nncc1C(=O)OC, C10H13N5O4S3

35
CC[C@@H](Sc1cc(S(N)(=O)=O)sn1)n1nncc1C(=O)OC C10H13N5O4S3
C -1.6590 1.9735 -1.1430
O -0.8903 2.7558 -1.6455
H -3.1820 0.0900 0.6875
N -0.0910 -0.0103 1.4477
H -3.2253 3.7480 -2.2488
H 3.3522 3.0286 0.1223
H -4.4091 2.4885 -2.7039
O -1.7979 -3.9772 -0.0253
H 1.8856 1.8699 1.8225
H -1.3061 -2.4383 2.1598
N 2.6486 -1.7890 -0.2693
H 3.9914 1.4571 -0.3681
C 0.5863 -3.0974 0.1047
C 3.5542 2.0114 0.4596
C 0.3623 -1.9940 -0.6690
C -2.1192 0.2400 0.7306
H -0.6012 -1.7016 -1.0562
O -0.0601 -5.3698 1.1132
H 1.0404 2.3109 -0.5172
H -0.3058 -3.5713 2.9329
S 2.2414 -3.1792 0.5030
S 1.6223 0.3211 -1.5941
H 2.4996 0.3182 1.2860
N -0.0712 0.8683 0.4442
C 2.2881 1.3346 0.9603
C -3.3611 2.7127 -2.5486
O -2.9374 1.8343 -1.4938
N -1.3332 -0.3887 1.6336
N -1.0163 -3.4136 2.2328
H -2.7849 2.5179 -3.4485
S -0.6603 -4.1137 0.8164
H 4.2894 2.0628 1.2599
C 1.5685 -1.2665 -0.8299
C 1.2072 1.3172 -0.1074
C -1.3259 1.0501 -0.0483

Vibrational wavenumbers, cm⁻¹: 22, 28, 49, 60, 62, 85, 91, 107, 120, 130, 142, 153, 158, 185, 198, 235, 256, 263, 277, 307, 318, 333, 349, 353, 366, 408, 429, 449, 473, 486, 488, 565, 575, 612, 634, 665, 683, 711, 715, 737, 779, 787, 819, 824, 833, 883, 885, 904, 915, 944, 981, 1004, 1052, 1061, 1105, 1114, 1126, 1132, 1149, 1167, 1186, 1208, 1212, 1232, 1258, 1260, 1291, 1319, 1328, 1353, 1366, 1376, 1397, 1422, 1433, 1464, 1482, 1490, 1498, 1506, 1507, 1516, 1520, 1575, 1618, 1785, 3043, 3053, 3072, 3109, 3119, 3130, 3137, 3157, 3192, 3234, 3288, 3404, 3609
Zero-point energy: 6.874 eV
Entropy at 298.15 K (vibrations below 60 cm^-1 counted as 60): 648.1 J/(mol K)
Rotational constants (GHz): 0.333, 0.182, 0.140

## Cc1n[nH]cc1Cl, C4H5ClN2

12
Cc1n[nH]cc1Cl C4H5ClN2
H -1.9503 -0.4046 1.9977
C 1.0796 -1.0233 -1.1828
H 0.8719 -0.6827 -2.1963
Cl 0.8735 2.2936 -0.7673
H -1.3298 2.0205 1.5004
N -0.6295 -1.0372 0.5924
N -1.2759 -0.1073 1.3189
H 2.1236 -0.7982 -0.9684
C 0.1817 -0.3513 -0.2070
C 0.0348 1.0319 0.0288
C -0.9117 1.1569 1.0167
H 0.9321 -2.0983 -1.1331

Vibrational wavenumbers, cm⁻¹: 96, 194, 228, 279, 401, 493, 495, 644, 690, 693, 803, 943, 1005, 1065, 1069, 1105, 1215, 1296, 1394, 1414, 1490, 1494, 1498, 1519, 1589, 3049, 3114, 3152, 3281, 3692
Zero-point energy: 2.443 eV
Entropy at 298.15 K (vibrations below 60 cm^-1 counted as 60): 340.5 J/(mol K)
Rotational constants (GHz): 3.576, 2.016, 1.299

## C#CCC[C@@H](C)OC(=O)CCCO, C10H16O3

29
C#CCC[C@@H](C)OC(=O)CCCO C10H16O3
H -2.9500 -0.6863 -0.8118
H -0.0535 4.3826 -1.0919
H -4.4993 -1.3652 1.4090
H 3.2148 1.2480 -1.3785
H -0.2966 -1.6912 1.9329
H 3.2586 2.5072 0.7490
H -1.1180 -0.1563 2.0195
C 1.4132 2.9444 -0.1332
H -2.5779 -2.1497 2.4178
O 0.8347 -0.4272 0.1996
H 0.7947 0.7395 -1.4963
C -0.4749 -0.6782 0.0988
C -3.5924 -0.9327 0.9891
C 1.8663 -1.0844 -1.8909
H 0.9782 -1.6252 -2.2075
C -2.3964 -1.7865 1.4044
H 2.5347 -1.7676 -1.3675
C 0.6336 3.7063 -0.6476
O -1.0928 -0.5657 -0.9353
H 2.3768 -0.7124 -2.7785
C 1.4936 0.0736 -0.9924
H -3.4850 0.0737 1.4150
C -1.0457 -1.0772 1.4334
C 2.7003 0.8467 -0.5044
O -3.8046 -0.8723 -0.4031
H -2.3539 -2.6631 0.7559
H 3.3858 0.1612 -0.0028
H 1.9080 1.5720 1.3622
C 2.3476 1.9858 0.4549

Vibrational wavenumbers, cm⁻¹: 14, 25, 50, 74, 86, 112, 131, 177, 200, 225, 236, 274, 303, 333, 356, 421, 431, 460, 483, 578, 601, 604, 648, 657, 690, 791, 819, 849, 877, 900, 940, 960, 969, 986, 1049, 1067, 1105, 1108, 1131, 1139, 1172, 1214, 1227, 1233, 1268, 1279, 1299, 1342, 1364, 1384, 1392, 1400, 1414, 1420, 1427, 1465, 1475, 1480, 1484, 1487, 1497, 1511, 1521, 1773, 2175, 2974, 3037, 3041, 3045, 3048, 3059, 3087, 3090, 3092, 3098, 3099, 3107, 3126, 3144, 3462, 3725
Zero-point energy: 6.745 eV
Entropy at 298.15 K (vibrations below 60 cm^-1 counted as 60): 511.3 J/(mol K)
Rotational constants (GHz): 1.168, 0.412, 0.368

## C#Cc1cc(CO)cc(Br)c1C#C, C11H7BrO

20
C#Cc1cc(CO)cc(Br)c1C#C C11H7BrO
O 3.3409 0.8786 -1.6592
C 0.2118 1.1076 0.2087
C -0.0504 -1.4722 -0.7501
H -3.5987 -3.2066 1.5951
H 2.3215 2.3837 -0.6481
H 0.3094 2.1110 0.6005
H -3.0307 1.5989 3.3511
H 3.6894 0.4952 -0.8515
C 2.1414 1.5590 -1.3426
C -0.9399 -1.0336 0.2393
H 1.6159 -1.0160 -2.0167
Br -0.1888 -3.2241 -1.4252
C -0.7939 0.2848 0.7184
C -1.9606 -1.8794 0.7593
C 0.9425 -0.6489 -1.2563
C 1.0771 0.6525 -0.7771
H 1.7977 1.9897 -2.2825
C -1.6639 0.7819 1.7359
C -2.8330 -2.5831 1.2052
C -2.3877 1.2208 2.5956

Vibrational wavenumbers, cm⁻¹: 34, 64, 106, 113, 120, 149, 172, 221, 277, 295, 319, 350, 386, 421, 445, 462, 546, 569, 607, 636, 639, 656, 661, 663, 732, 754, 836, 893, 927, 959, 994, 1087, 1126, 1212, 1224, 1231, 1277, 1292, 1368, 1413, 1445, 1478, 1510, 1583, 1640, 2167, 2172, 3029, 3092, 3190, 3212, 3462, 3462, 3834
Zero-point energy: 3.813 eV
Entropy at 298.15 K (vibrations below 60 cm^-1 counted as 60): 477.6 J/(mol K)
Rotational constants (GHz): 0.605, 0.535, 0.287

## COC(=O)O/N=C/CCO[C@@H]1C[C@](Br)(SCSCN(C)C)S1, C12H21BrN2O4S3

43
COC(=O)O/N=C/CCO[C@@H]1C[C@](Br)(SCSCN(C)C)S1 C12H21BrN2O4S3
H -0.6164 -0.6671 -3.9346
C 3.3924 0.7257 2.2408
H -0.3287 0.9900 -4.4130
O 1.1970 1.3887 0.9438
H 2.4715 -2.2853 -0.2899
H -2.0305 0.5122 2.8450
H -1.7345 0.3222 -1.7975
H 1.3999 -3.7009 -0.1780
H 1.5977 -3.6044 2.2658
C -1.7073 0.7767 -2.7876
H 1.7406 0.1399 -3.2221
N 0.7295 0.5152 -1.4776
S -1.4325 -1.7346 2.5134
O -1.6914 2.1977 -2.7065
C 2.0351 0.7536 0.3749
N 0.8753 -2.0310 1.0318
C -1.6824 -0.0400 1.9736
S -2.9564 0.0107 0.6859
H 2.6725 -2.2045 2.0663
C -3.0143 1.7743 0.3638
H 1.2311 -2.0755 3.0925
H 3.4013 1.8089 2.3248
H -0.6337 -3.5116 1.2330
H 0.8772 -2.2421 -1.0501
C 0.7882 0.3353 -2.7353
H -0.8953 1.7588 -0.2627
C -0.5218 -2.4215 1.1183
H -2.3657 3.8296 -1.8234
O 3.1924 0.3369 0.8753
H -2.6031 0.4645 -3.3268
H -1.0237 -2.1243 0.1976
C 1.6326 -2.5070 2.1787
H 4.3544 0.3111 2.5186
C -0.4691 0.3439 -3.5445
S -3.9935 2.1221 -1.1300
C -2.3183 2.7682 -1.6031
O 2.0229 0.3625 -0.9212
C -1.7472 2.4324 -0.2161
C 1.4352 -2.6006 -0.1868
H 2.6006 0.3189 2.8642
H -1.4578 3.3236 0.3341
Br -3.6751 2.7398 1.9534
H -0.7485 0.3868 1.6109

Vibrational wavenumbers, cm⁻¹: 32, 36, 43, 44, 62, 72, 77, 82, 98, 104, 112, 116, 142, 153, 162, 168, 179, 188, 196, 223, 238, 259, 273, 281, 285, 288, 303, 316, 319, 352, 377, 388, 388, 398, 427, 462, 482, 555, 589, 667, 674, 696, 732, 737, 755, 783, 788, 807, 841, 864, 868, 895, 928, 943, 955, 958, 996, 1026, 1035, 1045, 1049, 1061, 1068, 1110, 1124, 1127, 1146, 1160, 1179, 1189, 1194, 1201, 1230, 1233, 1249, 1253, 1293, 1298, 1304, 1306, 1316, 1348, 1352, 1398, 1402, 1436, 1439, 1453, 1457, 1461, 1472, 1476, 1482, 1492, 1497, 1501, 1506, 1514, 1519, 1522, 1698, 1834, 2940, 2941, 2948, 3034, 3046, 3064, 3067, 3082, 3082, 3084, 3085, 3094, 3104, 3126, 3128, 3131, 3136, 3136, 3153, 3159, 3182
Zero-point energy: 9.195 eV
Entropy at 298.15 K (vibrations below 60 cm^-1 counted as 60): 726.1 J/(mol K)
Rotational constants (GHz): 0.236, 0.140, 0.116